**Bond dissociation enthalpy by substituent, computed (isolated molecules, 298.15 K, machine-learned potential, ±2 kJ/mol)**

| substituent | molecule | product | bond dissociation enthalpy (kJ/mol) |
| --- | --- | --- | --- |
| methyl | CC(=O)CC(=O)Nc1cccc(C)c1 | CC(=O)CC([NH])=O + Cc1c[c]ccc1 | 471 |
| aminomethyl | CC(=O)CC(=O)Nc1cccc(CN)c1 | CC(=O)CC([NH])=O + NCc1c[c]ccc1 | 472 |
| bromo | CC(=O)CC(=O)Nc1cccc(Br)c1 | CC(=O)CC([NH])=O + Brc1c[c]ccc1 | 472 |
| ethynyl | C#Cc1cccc(NC(=O)CC(C)=O)c1 | C#Cc1c[c]ccc1 + CC(=O)CC([NH])=O | 472 |
| formyl | CC(=O)CC(=O)Nc1cccc(C=O)c1 | CC(=O)CC([NH])=O + O=Cc1c[c]ccc1 | 474 |
| acetyl | CC(=O)CC(=O)Nc1cccc(C(C)=O)c1 | CC(=O)CC([NH])=O + CC(=O)c1c[c]ccc1 | 474 |
| methylsulfonyl | CC(=O)CC(=O)Nc1cccc(S(C)(=O)=O)c1 | CC(=O)CC([NH])=O + CS(=O)(=O)c1c[c]ccc1 | 475 |
| cyano | CC(=O)CC(=O)Nc1cccc(C#N)c1 | CC(=O)CC([NH])=O + N#Cc1c[c]ccc1 | 475 |

| substituent | molecule | product | bond dissociation enthalpy (kJ/mol) |
| --- | --- | --- | --- |
| nitro | CN(CN)C(=O)C[N+](=O)[O-] | CN([CH]N)C(=O)C[N+](=O)[O-] + [H] | 380 |
| difluoromethyl | CN(CN)C(=O)CC(F)F | CN([CH]N)C(=O)CC(F)F + [H] | 380 |
| hydroxymethyl | CN(CN)C(=O)CCO | CN([CH]N)C(=O)CCO + [H] | 382 |
| trifluoromethyl | CN(CN)C(=O)CC(F)(F)F | CN([CH]N)C(=O)CC(F)(F)F + [H] | 384 |
| aminomethyl | CN(CN)C(=O)CCN | CN([CH]N)C(=O)CCN + [H] | 388 |
| fluoro | CN(CN)C(=O)CF | CN([CH]N)C(=O)CF + [H] | 389 |
| methoxy | COCC(=O)N(C)CN | COCC(=O)N(C)[CH]N + [H] | 389 |
| ethynyl | C#CCC(=O)N(C)CN | C#CCC(=O)N(C)[CH]N + [H] | 390 |